**Computed conformers (isolated molecules, atoms numbered as in the SMILES, hydrogens last, ±0.004 eV)**

**CO/C=C/COC(F)(F)F**

conformer  shape                                                                    relative energy (eV)
1          C1-O2-C3-C4 1°; C3-C4-C5-O6 112°; C4-C5-O6-C7 172°; C5-O6-C7-F8 57°      0.000
2          C1-O2-C3-C4 -1°; C3-C4-C5-O6 -114°; C4-C5-O6-C7 100°; C5-O6-C7-F8 -176°  0.034
3          C1-O2-C3-C4 0°; C3-C4-C5-O6 0°; C4-C5-O6-C7 180°; C5-O6-C7-F8 -60°       0.073
4          C1-O2-C3-C4 172°; C3-C4-C5-O6 113°; C4-C5-O6-C7 178°; C5-O6-C7-F8 -60°   0.102
5          C1-O2-C3-C4 170°; C3-C4-C5-O6 113°; C4-C5-O6-C7 -102°; C5-O6-C7-F8 175°  0.131

17
CO/C=C/COC(F)(F)F conformer 1, 0.000 eV
C -1.459 -1.687 -2.284
O -1.516 -0.270 -2.283
C -0.752 0.345 -1.364
C 0.063 -0.216 -0.465
C 0.843 0.638 0.462
O 0.327 0.430 1.803
C 1.035 1.015 2.770
F 1.147 2.340 2.599
F 0.434 0.797 3.926
F 2.287 0.542 2.857
H -2.123 -2.016 -3.075
H -1.795 -2.087 -1.327
H -0.443 -2.030 -2.485
H -0.860 1.419 -1.431
H 0.174 -1.286 -0.376
H 1.899 0.373 0.464
H 0.738 1.692 0.209

17
CO/C=C/COC(F)(F)F conformer 2, 0.034 eV
C -0.007 2.142 -2.087
O -0.451 0.807 -2.263
C -0.106 -0.057 -1.292
C 0.615 0.189 -0.193
C 0.916 -0.905 0.766
O 0.273 -0.683 2.052
C -0.849 -1.372 2.254
F -1.366 -1.007 3.414
F -0.639 -2.697 2.292
F -1.771 -1.171 1.302
H -0.367 2.696 -2.946
H -0.419 2.567 -1.171
H 1.082 2.183 -2.048
H -0.495 -1.044 -1.501
H 0.995 1.173 0.038
H 0.614 -1.875 0.373
H 1.974 -0.947 1.010

17
CO/C=C/COC(F)(F)F conformer 3, 0.073 eV
C 2.252 -1.921 1.252
O 1.340 -2.168 0.201
C 0.502 -1.154 -0.107
C 0.446 0.047 0.474
C -0.516 1.110 0.062
O -1.327 0.613 -1.014
C -2.242 1.472 -1.473
F -3.121 1.841 -0.532
F -1.699 2.600 -1.947
F -2.906 0.888 -2.453
H 2.844 -2.822 1.362
H 1.723 -1.711 2.184
H 2.905 -1.079 1.011
H -0.156 -1.426 -0.917
H 1.106 0.318 1.285
H -1.165 1.391 0.892
H 0.013 2.001 -0.280

17
CO/C=C/COC(F)(F)F conformer 4, 0.102 eV
C -1.260 3.266 0.400
O -0.839 2.129 1.138
C -0.654 1.020 0.391
C -0.113 -0.091 0.890
C 0.019 -1.307 0.055
O 1.433 -1.552 -0.162
C 1.708 -2.642 -0.878
F 1.248 -3.768 -0.313
F 1.177 -2.599 -2.110
F 3.019 -2.750 -0.999
H -1.441 4.053 1.122
H -2.182 3.055 -0.145
H -0.486 3.583 -0.299
H -0.991 1.076 -0.640
H 0.230 -0.117 1.915
H -0.400 -2.184 0.548
H -0.466 -1.173 -0.912

**CO/C=C\COC(F)(F)F**

conformer  shape                                                                    relative energy (eV)
1          C1-O2-C3-C4 -168°; C3-C4-C5-O6 123°; C4-C5-O6-C7 173°; C5-O6-C7-F8 -62°  0.000
2          C1-O2-C3-C4 166°; C3-C4-C5-O6 -126°; C4-C5-O6-C7 179°; C5-O6-C7-F8 -61°  0.001
3          C1-O2-C3-C4 -161°; C3-C4-C5-O6 118°; C4-C5-O6-C7 -93°; C5-O6-C7-F8 58°   0.019
4          C1-O2-C3-C4 -6°; C3-C4-C5-O6 89°; C4-C5-O6-C7 180°; C5-O6-C7-F8 -180°    0.115

17
CO/C=C\COC(F)(F)F conformer 1, 0.000 eV
C 1.441 -1.634 2.348
O 1.137 -0.919 1.160
C 0.711 0.348 1.376
C 0.153 1.091 0.420
C -0.082 0.601 -0.961
O -1.498 0.744 -1.230
C -1.857 0.484 -2.488
F -1.289 1.317 -3.372
F -3.168 0.613 -2.588
F -1.527 -0.755 -2.876
H 1.828 -2.599 2.041
H 0.546 -1.774 2.955
H 2.199 -1.107 2.930
H 0.877 0.738 2.374
H -0.131 2.104 0.661
H 0.466 1.194 -1.693
H 0.195 -0.446 -1.058

17
CO/C=C\COC(F)(F)F conformer 2, 0.001 eV
C 2.131 -2.036 -1.167
O 1.361 -0.878 -0.885
C 0.061 -0.979 -1.257
C -0.869 -0.119 -0.844
C -0.580 1.002 0.086
O -1.498 0.878 1.199
C -1.353 1.802 2.150
F -0.138 1.780 2.715
F -2.250 1.578 3.095
F -1.532 3.051 1.694
H 3.151 -1.810 -0.877
H 2.099 -2.270 -2.233
H 1.770 -2.891 -0.595
H -0.173 -1.789 -1.939
H -1.877 -0.237 -1.211
H 0.443 0.948 0.453
H -0.748 1.970 -0.386

17
CO/C=C\COC(F)(F)F conformer 3, 0.019 eV
C -0.271 2.716 -0.293
O -0.087 1.514 0.440
C 1.099 0.903 0.204
C 1.303 -0.385 0.482
C 0.244 -1.275 1.029
O -0.048 -2.371 0.122
C -1.053 -2.155 -0.728
F -0.871 -1.076 -1.500
F -2.227 -1.974 -0.104
F -1.168 -3.211 -1.517
H -1.198 3.156 0.057
H 0.552 3.408 -0.111
H -0.345 2.508 -1.361
H 1.883 1.534 -0.199
H 2.285 -0.796 0.305
H 0.571 -1.774 1.937
H -0.668 -0.722 1.240

17
CO/C=C\COC(F)(F)F conformer 4, 0.115 eV
C -1.286 -1.278 -1.086
O -0.784 -2.328 -0.272
C 0.210 -2.070 0.595
C 0.957 -0.979 0.823
C 0.964 0.347 0.149
O 0.002 1.212 0.817
C -0.086 2.443 0.308
F -0.978 3.125 1.004
F 1.075 3.109 0.347
F -0.475 2.441 -0.977
H -2.215 -1.649 -1.506
H -0.594 -1.050 -1.895
H -1.482 -0.386 -0.492
H 0.388 -2.948 1.200
H 1.650 -1.093 1.644
H 1.946 0.804 0.244
H 0.706 0.299 -0.903

**N#Cc1ccc(C=C=COC(F)(F)F)cc1**

conformer  shape                                                      relative energy (eV)
1          C5-C6-C7-C8 176°; C8-C9-O10-C11 -4°; C9-O10-C11-F12 63°    0.000
2          C5-C6-C7-C8 -1°; C8-C9-O10-C11 168°; C9-O10-C11-F12 -180°  0.018
3          C5-C6-C7-C8 1°; C8-C9-O10-C11 -179°; C9-O10-C11-F12 61°    0.019

**C=C/C=C(/CC#N)C(=O)CN**

conformer  shape                                                                                             relative energy (eV)
1          C1-C2-C3-C4 179°; C3-C4-C5-C6 -122°; C3-C4-C8-O9 26°; C4-C8-C10-N11 53°; C8-C10-N11-H20 71°       0.000
2          C1-C2-C3-C4 -177°; C3-C4-C5-C6 -4°; C3-C4-C8-O9 -134°; C4-C8-C10-N11 -144°; C8-C10-N11-H20 -163°  0.001
3          C1-C2-C3-C4 179°; C3-C4-C5-C6 122°; C3-C4-C8-O9 120°; C4-C8-C10-N11 177°; C8-C10-N11-H20 -59°     0.011
4          C1-C2-C3-C4 178°; C3-C4-C5-C6 120°; C3-C4-C8-O9 123°; C4-C8-C10-N11 164°; C8-C10-N11-H20 36°      0.014
5          C1-C2-C3-C4 -178°; C3-C4-C5-C6 -116°; C3-C4-C8-O9 -131°; C4-C8-C10-N11 34°; C8-C10-N11-H20 -63°   0.052

**COc1nccc(C=O)n1**

conformer  shape                                relative energy (eV)
1          C1-O2-C3-N4 0°; C6-C7-C8-O9 0°       0.000
2          C1-O2-C3-N4 180°; C6-C7-C8-O9 -1°    0.011
3          C1-O2-C3-N4 180°; C6-C7-C8-O9 -179°  0.144
4          C1-O2-C3-N4 0°; C6-C7-C8-O9 -180°    0.194

16
COc1nccc(C=O)n1 conformer 1, 0.000 eV
C -0.663 1.602 2.505
O -0.924 0.368 1.835
C -0.309 0.181 0.670
N 0.500 1.128 0.206
C 1.083 0.875 -0.971
C 0.868 -0.295 -1.673
C 0.000 -1.204 -1.077
C -0.324 -2.512 -1.724
O 0.141 -2.852 -2.784
N -0.596 -0.987 0.090
H -0.962 2.445 1.888
H 0.393 1.693 2.745
H -1.259 1.560 3.410
H 1.742 1.646 -1.348
H 1.332 -0.510 -2.622
H -1.024 -3.138 -1.151

16
COc1nccc(C=O)n1 conformer 2, 0.011 eV
C -2.453 -1.326 0.410
O -1.228 -1.497 1.122
C -0.202 -0.747 0.730
N 0.915 -0.948 1.438
C 1.962 -0.215 1.081
C 1.920 0.712 0.043
C 0.709 0.824 -0.610
C 0.510 1.778 -1.742
O 1.378 2.513 -2.144
N -0.367 0.099 -0.281
H -2.802 -0.299 0.487
H -3.153 -2.003 0.885
H -2.327 -1.581 -0.639
H 2.869 -0.376 1.649
H 2.768 1.312 -0.247
H -0.499 1.755 -2.181

16
COc1nccc(C=O)n1 conformer 3, 0.144 eV
C 0.643 1.700 -2.168
O -0.556 0.950 -1.958
C -0.609 0.222 -0.848
N -1.761 -0.456 -0.706
C -1.856 -1.195 0.385
C -0.834 -1.273 1.335
C 0.298 -0.527 1.074
C 1.437 -0.554 2.042
O 2.456 0.071 1.908
N 0.425 0.231 -0.022
H 0.490 2.215 -3.109
H 0.796 2.411 -1.360
H 1.503 1.039 -2.224
H -2.779 -1.745 0.512
H -0.924 -1.882 2.222
H 1.271 -1.207 2.917

16
COc1nccc(C=O)n1 conformer 4, 0.194 eV
C 0.218 0.272 3.035
O 0.962 0.405 1.824
C 0.316 0.138 0.692
N -0.963 -0.240 0.758
C -1.554 -0.494 -0.408
C -0.889 -0.374 -1.618
C 0.440 0.028 -1.549
C 1.219 0.174 -2.822
O 2.372 0.508 -2.879
N 1.059 0.289 -0.403
H -0.139 -0.747 3.158
H -0.632 0.950 3.041
H 0.917 0.529 3.823
H -2.591 -0.801 -0.361
H -1.373 -0.582 -2.560
H 0.638 -0.055 -3.733

**COC(=O)OB(O)n1cnnc1**

conformer  shape                                                                                                                  relative energy (eV)
1          C1-O2-C3-O4 0°; O2-C3-O5-B6 180°; C3-O5-B6-O7 0°; O5-B6-O7-H16 0°; O5-B6-N8-C9 180°; hydrogen bond O7-H···O4 1.90 Å    0.000
2          C1-O2-C3-O4 180°; O2-C3-O5-B6 180°; C3-O5-B6-O7 0°; O5-B6-O7-H16 0°; O5-B6-N8-C9 180°; hydrogen bond O7-H···O4 1.87 Å  0.153
3          C1-O2-C3-O4 0°; O2-C3-O5-B6 0°; C3-O5-B6-O7 -1°; O5-B6-O7-H16 0°; O5-B6-N8-C9 -180°                                    0.208
4          C1-O2-C3-O4 -1°; O2-C3-O5-B6 165°; C3-O5-B6-O7 146°; O5-B6-O7-H16 -5°; O5-B6-N8-C9 -2°                                 0.308
5          C1-O2-C3-O4 -3°; O2-C3-O5-B6 -40°; C3-O5-B6-O7 147°; O5-B6-O7-H16 -6°; O5-B6-N8-C9 -8°                                 0.346

18
COC(=O)OB(O)n1cnnc1 conformer 1, 0.000 eV
C 1.826 3.316 -0.292
O 0.875 2.353 0.192
C 0.952 1.175 -0.391
O 1.730 0.869 -1.263
O 0.024 0.370 0.142
B -0.133 -0.948 -0.289
O 0.582 -1.546 -1.246
N -1.174 -1.678 0.392
C -1.567 -2.981 0.183
N -2.545 -3.317 0.968
N -2.839 -2.201 1.752
C -2.023 -1.259 1.393
H 2.837 2.951 -0.135
H 1.663 3.501 -1.349
H 1.643 4.210 0.290
H 1.241 -0.934 -1.606
H -1.101 -3.616 -0.549
H -1.989 -0.267 1.806

18
COC(=O)OB(O)n1cnnc1 conformer 2, 0.153 eV
C 1.444 -2.291 -1.317
O 1.738 -1.112 -2.083
C 1.223 0.043 -1.714
O 1.440 1.063 -2.312
O 0.445 -0.054 -0.613
B -0.181 1.071 -0.069
O -0.097 2.313 -0.546
N -0.972 0.801 1.109
C -1.697 1.697 1.862
N -2.295 1.113 2.855
N -1.969 -0.241 2.787
C -1.195 -0.393 1.757
H 1.988 -3.085 -1.813
H 0.378 -2.497 -1.332
H 1.791 -2.176 -0.295
H 0.470 2.326 -1.334
H -1.742 2.745 1.628
H -0.768 -1.324 1.429

18
COC(=O)OB(O)n1cnnc1 conformer 3, 0.208 eV
C -3.188 0.370 -1.540
O -1.838 0.273 -1.046
C -1.750 -0.241 0.193
O -2.676 -0.593 0.853
O -0.480 -0.316 0.622
B 0.686 0.056 -0.031
O 0.802 0.569 -1.265
N 1.885 -0.150 0.745
C 3.185 0.123 0.382
N 4.020 -0.180 1.328
N 3.267 -0.682 2.390
C 2.023 -0.653 2.021
H -3.100 0.795 -2.533
H -3.770 1.015 -0.890
H -3.638 -0.617 -1.576
H -0.057 0.668 -1.687
H 3.444 0.536 -0.577
H 1.185 -0.973 2.613

18
COC(=O)OB(O)n1cnnc1 conformer 4, 0.308 eV
C -2.669 1.535 1.734
O -1.241 1.551 1.575
C -0.821 0.979 0.459
O -1.504 0.457 -0.377
O 0.516 1.108 0.402
B 1.362 0.413 -0.446
O 2.463 1.041 -0.905
N 1.214 -0.979 -0.795
C 0.309 -1.945 -0.407
N 0.612 -3.109 -0.890
N 1.773 -2.948 -1.648
C 2.103 -1.698 -1.572
H -2.854 2.012 2.688
H -3.035 0.513 1.733
H -3.139 2.090 0.926
H 2.503 1.962 -0.642
H -0.550 -1.739 0.204
H 2.957 -1.242 -2.040